Electron affinities of radicals (calculated, isolated molecules, 298.15 K, ±1.9 kJ/mol)

| radical | anion | electron affinity (kJ/mol) |
| --- | --- | --- |
| [CH2]S(=O)C=CC=CO | [CH2-]S(=O)C=CC=CO | 195.0 |
| CS(=O)C=CC=C[O] | CS(=O)C=CC=C[O-] | 254.2 |